# Computed conformers (gas phase, atoms numbered as in the SMILES, hydrogens last, from a machine-learned potential, ±0.1 kcal/mol)

## CC(C)(C)[C@]1(F)C[C@H](B(O)O)C[C@H]1C(=O)O

conformer: shape | energy above the lowest (kcal/mol)
1: C1-C2-C5-F6 -177°; C7-C8-B9-O10 143°; C8-B9-O10-H29 -2°; C8-B9-O11-H30 -177°; C12-C13-C14-O15 -150° | 0.00
2: C1-C2-C5-F6 -179°; C7-C8-B9-O10 -49°; C8-B9-O10-H29 -178°; C8-B9-O11-H30 179°; C12-C13-C14-O15 -150° | 3.07
3: C1-C2-C5-F6 -57°; C7-C8-B9-O10 -73°; C8-B9-O10-H29 178°; C8-B9-O11-H30 -178°; C12-C13-C14-O15 -149° | 3.11
4: C1-C2-C5-F6 -58°; C7-C8-B9-O10 -154°; C8-B9-O10-H29 1°; C8-B9-O11-H30 0°; C12-C13-C14-O15 -150° | 3.12

## CC[C@H]1C[C@H]1OC(F)(F)F

1: C1-C2-C3-C4 -152°; C4-C5-O6-C7 -85°; C5-O6-C7-F8 64° | 0.00
2: C1-C2-C3-C4 81°; C4-C5-O6-C7 165°; C5-O6-C7-F8 62° | 0.18
3: C1-C2-C3-C4 82°; C4-C5-O6-C7 -85°; C5-O6-C7-F8 64° | 0.31
4: C1-C2-C3-C4 -170°; C4-C5-O6-C7 178°; C5-O6-C7-F8 -177° | 0.93

## C#CC/C=C/C(=O)OCC1CCC1

1: C2-C3-C4-C5 0°; C4-C5-C6-O7 -1°; C5-C6-O8-C9 180°; C6-O8-C9-C10 179°; O8-C9-C10-C11 -54° | 0.00
2: C2-C3-C4-C5 0°; C4-C5-C6-O7 0°; C5-C6-O8-C9 180°; C6-O8-C9-C10 -179°; O8-C9-C10-C11 173° | 0.07
3: C2-C3-C4-C5 1°; C4-C5-C6-O7 2°; C5-C6-O8-C9 -178°; C6-O8-C9-C10 83°; O8-C9-C10-C11 65° | 0.08
4: C2-C3-C4-C5 0°; C4-C5-C6-O7 0°; C5-C6-O8-C9 -179°; C6-O8-C9-C10 96°; O8-C9-C10-C11 -72° | 0.26
5: C2-C3-C4-C5 -3°; C4-C5-C6-O7 -1°; C5-C6-O8-C9 179°; C6-O8-C9-C10 -101°; O8-C9-C10-C11 54° | 0.28